**Tautomers, calculated (gas phase, 298.15 K, from a machine-learned potential, ±1.9 kJ/mol)**

tautomer A: tautomer B; ΔH (A to B) (kJ/mol); ΔG (A to B) (kJ/mol)
O=CN(CCl)CC=C(O)O: O=CN(CCl)CCC(=O)O; -84; -87
CC(=O)OOC(O)=CCc1ccccc1: CC(=O)OOC(=O)CCc1ccccc1; -89; -89
C=C(O)OOC(=O)CCc1ccccc1: CC(=O)OOC(=O)CCc1ccccc1; -96; -101
C=CC1=NC(=[N+]([O-])O)C=N1: C=Cc1nc([N+](=O)[O-])c[nH]1; -63; -66
C=CC1=NC([N+](=O)[O-])C=N1: C=Cc1nc([N+](=O)[O-])c[nH]1; -79; -78
CC=C1N=CC([N+](=O)[O-])=N1: C=Cc1nc([N+](=O)[O-])c[nH]1; -56; -55
C=Cc1ncc([N+](=O)[O-])[nH]1: C=Cc1nc([N+](=O)[O-])c[nH]1; 1; 0